Conformers, calculated (isolated molecules, atoms numbered as in the SMILES, hydrogens last, ±0.004 eV):

OB(O)[C@@H]1CC[C@H]1C(F)F

| conformer | shape | ΔE (eV) |
| --- | --- | --- |
| 1 | H11-O1-B2-O3 179°; O1-B2-O3-H12 1°; O1-B2-C4-C5 152°; C6-C7-C8-F9 -74° | 0.000 |
| 2 | H11-O1-B2-O3 0°; O1-B2-O3-H12 179°; O1-B2-C4-C5 80°; C6-C7-C8-F9 52° | 0.089 |
| 3 | H11-O1-B2-O3 -179°; O1-B2-O3-H12 -1°; O1-B2-C4-C5 -46°; C6-C7-C8-F9 48° | 0.099 |

OB(O)[C@@H]1CC[C@@H]1F

| conformer | shape | ΔE (eV) |
| --- | --- | --- |
| 1 | H9-O1-B2-O3 179°; O1-B2-O3-H10 0°; O1-B2-C4-C5 117° | 0.000 |
| 2 | H9-O1-B2-O3 180°; O1-B2-O3-H10 -1°; O1-B2-C4-C5 90° | 0.076 |
| 3 | H9-O1-B2-O3 -3°; O1-B2-O3-H10 3°; O1-B2-C4-C5 19° | 0.206 |

OB(O)[C@@H]1CC[C@H]1F

| conformer | shape | ΔE (eV) |
| --- | --- | --- |
| 1 | H9-O1-B2-O3 1°; O1-B2-O3-H10 179°; O1-B2-C4-C5 -18° | 0.000 |
| 2 | H9-O1-B2-O3 178°; O1-B2-O3-H10 -1°; O1-B2-C4-C5 -143° | 0.010 |
| 3 | H9-O1-B2-O3 0°; O1-B2-O3-H10 0°; O1-B2-C4-C5 67° | 0.129 |
| 4 | H9-O1-B2-O3 0°; O1-B2-O3-H10 1°; O1-B2-C4-C5 158° | 0.173 |

OB(O)[C@@H]1CC[C@@H]1c1ccco1

| conformer | shape | ΔE (eV) |
| --- | --- | --- |
| 1 | H13-O1-B2-O3 0°; O1-B2-O3-H14 174°; O1-B2-C4-C5 -21°; C6-C7-C8-C9 8° | 0.000 |
| 2 | H13-O1-B2-O3 174°; O1-B2-O3-H14 0°; O1-B2-C4-C5 157°; C6-C7-C8-C9 158° | 0.033 |
| 3 | H13-O1-B2-O3 178°; O1-B2-O3-H14 2°; O1-B2-C4-C5 8°; C6-C7-C8-C9 -15° | 0.109 |